Computed positions (Å), relaxed molecules. Atoms in no particular order

| atom | x (Å) | y (Å) | z (Å) |
| --- | --- | --- | --- |
| H1 | -0.466 | -0.880 | 2.464 |
| H2 | -1.587 | -4.052 | -2.177 |
| H3 | 0.763 | 1.455 | -2.324 |
| C4 | -1.389 | -1.704 | 0.783 |
| C5 | 0.774 | 1.260 | 1.533 |
| H6 | 0.787 | 1.205 | 2.614 |
| O7 | 3.179 | 3.863 | -0.509 |
| H8 | -1.861 | 0.002 | 1.887 |
| O9 | 2.380 | 3.209 | -2.412 |
| C10 | 1.569 | 2.214 | -0.497 |
| C11 | -0.066 | 0.481 | -0.583 |
| H12 | -1.771 | -5.345 | -0.155 |
| C13 | -0.063 | 0.411 | 0.808 |
| C14 | -0.971 | -0.541 | 1.558 |
| H15 | -3.681 | -4.149 | -0.998 |
| H16 | -0.701 | -0.186 | -1.149 |
| C17 | -1.728 | -2.666 | 0.125 |
| C18 | 1.598 | 2.168 | 0.888 |
| C19 | 0.751 | 1.387 | -1.247 |
| Si20 | -2.216 | -4.125 | -0.848 |
| N21 | 2.442 | 3.168 | -1.192 |
| H22 | 2.257 | 2.825 | 1.431 |

SMILES: O=[N+]([O-])c1ccc(CC#C[SiH3])cc1

| atom | x (Å) | y (Å) | z (Å) |
| --- | --- | --- | --- |
| C1 | 0.847 | -0.042 | 0.860 |
| H2 | -2.894 | 1.829 | -1.610 |
| C3 | -0.973 | 0.424 | -0.696 |
| O4 | 1.767 | -0.990 | 1.082 |
| C5 | 0.007 | -0.391 | -0.309 |
| H6 | -3.395 | 0.825 | -2.930 |
| N7 | -2.783 | 0.995 | -2.153 |
| O8 | 0.732 | 0.954 | 1.530 |
| H9 | 2.040 | -0.645 | 3.110 |
| O10 | -1.673 | -0.940 | -2.518 |
| C11 | -1.824 | 0.077 | -1.870 |
| H12 | -1.150 | 1.343 | -0.151 |
| H13 | 3.297 | -1.581 | 2.251 |
| C14 | 2.625 | -0.732 | 2.199 |
| H15 | 3.178 | 0.190 | 2.042 |
| H16 | 0.201 | -1.314 | -0.837 |

SMILES: COC(=O)/C=C/C(N)=O

| atom | x (Å) | y (Å) | z (Å) |
| --- | --- | --- | --- |
| C1 | -1.157 | 1.393 | -1.080 |
| C2 | 0.186 | -2.135 | 0.393 |
| C3 | 0.766 | -2.672 | -0.679 |
| F4 | -0.272 | 1.261 | -4.555 |
| C5 | -1.698 | 0.080 | -0.591 |
| H6 | 0.710 | 1.133 | 4.171 |
| O7 | 0.919 | 1.060 | 2.113 |
| F8 | -1.830 | 0.085 | -3.642 |
| C9 | -0.648 | 0.676 | -3.414 |
| H10 | 0.721 | -0.127 | -0.098 |
| H11 | 1.500 | 2.516 | 3.385 |
| H12 | -1.138 | 2.176 | -0.330 |
| H13 | 0.753 | -3.740 | -0.850 |
| C14 | 0.758 | -0.334 | 2.017 |
| H15 | 2.381 | 0.984 | 3.581 |
| H16 | -1.486 | -0.736 | -1.283 |
| H17 | 1.267 | -2.055 | -1.413 |
| H18 | -0.335 | 2.655 | -2.555 |
| C19 | 1.404 | 1.435 | 3.380 |
| O20 | -1.193 | -0.203 | 0.699 |
| H21 | 0.091 | -0.702 | 2.807 |
| H22 | -2.780 | 0.155 | -0.481 |
| C23 | -0.702 | 1.672 | -2.300 |
| F24 | 0.231 | -0.313 | -3.174 |
| H25 | 1.725 | -0.841 | 2.117 |
| C26 | 0.156 | -0.663 | 0.671 |
| H27 | -0.332 | -2.762 | 1.111 |

SMILES: C=C[C@H](COC)OC/C=C\C(F)(F)F

| atom | x (Å) | y (Å) | z (Å) |
| --- | --- | --- | --- |
| C1 | 0.910 | 0.004 | -0.437 |
| C2 | -0.206 | -0.846 | -0.975 |
| O3 | 0.939 | 1.205 | -1.059 |
| F4 | 1.735 | 3.245 | -1.262 |
| H5 | 1.541 | -1.180 | 0.869 |
| H6 | -2.354 | -1.021 | -0.783 |
| C7 | -1.518 | -0.558 | -0.256 |
| N8 | 1.730 | -0.256 | 0.493 |
| O9 | -0.747 | -1.902 | 1.594 |
| C10 | 1.912 | 2.095 | -0.562 |
| H11 | 2.910 | 1.707 | -0.747 |
| H12 | -2.512 | -1.034 | 2.730 |
| C13 | -1.531 | -1.106 | 1.145 |
| H14 | -1.732 | 0.510 | -0.220 |
| H15 | 0.055 | -1.894 | -0.853 |
| H16 | 1.749 | 2.284 | 0.496 |
| O17 | -2.561 | -0.618 | 1.860 |
| H18 | -0.322 | -0.631 | -2.035 |

SMILES: N=C(CCC(=O)O)OCF